# Enthalpies of isomers (calculated, isolated molecules, 298.15 K)

## C5H5BrFN3O (±0.009 eV)

isomer: relative enthalpy (eV)
NC/C(Br)=C(/F)c1nnco1: 0.000
NC/C(Br)=C(\F)c1nnco1: 0.114

## C12H13F3O3 (±0.012 eV)

O[C@H]([C@@H](O)Cc1ccc(C(F)(F)F)cc1)[C@H]1CO1: 0.000
O[C@H]([C@H]1CO1)[C@H](O)Cc1ccc(C(F)(F)F)cc1: 0.025
O[C@H]([C@H](O)Cc1ccc(C(F)(F)F)cc1)[C@@H]1CO1: 0.034
O[C@@H]([C@H]1CO1)[C@H](O)Cc1ccc(C(F)(F)F)cc1: 0.040

## C13H15NO (±0.011 eV)

C=C[C@H](O/C=C\c1ccncc1)C1CC1: 0.000
C=C[C@H](O/C=C/c1ccncc1)C1CC1: 0.032

## C9H8ClN7O5S2 (±0.015 eV)

O=C(N/C=N/O)O[C@H](C(=O)Nc1cnns1)c1nnsc1OCCl: 0.000
O=C(N/C=N\O)O[C@H](C(=O)Nc1cnns1)c1nnsc1OCCl: 0.019

## C9H10O3S (±0.02 eV)

CSc1cccc(OCC(=O)O)c1: 0.000
CC(=O)OCOc1cccc(S)c1: 0.002
COCOC(=O)c1cccc(S)c1: 0.168
COC(=O)c1ccc([S@](C)=O)cc1: 0.512
CS(=O)(=O)c1cccc([C@H]2CO2)c1: 1.505

## C9H15BrO2S (±0.01 eV)

COC(=O)[C@H]1CC[C@@H](Br)[C@H](SC)C1: 0.000
COC(=O)[C@H]1CC[C@H](Br)[C@H](SC)C1: 0.024
COC(=O)[C@H]1CC[C@@H](Br)[C@@H](SC)C1: 0.055
COC(=O)[C@H]1CC[C@H](Br)[C@@H](SC)C1: 0.058